Bond strengths of CC(C)CC#CCCN, calculated (isolated molecules, 298.15 K, ±0.02 eV):

bond: radicals formed; bond dissociation enthalpy (eV)
C-C: [C]#CCC(C)C + [CH2]CN; 5.439
C-C: [CH2]C(C)C + [C]#CCCN; 5.418
C-H: [CH2]C(C)CC#CCCN + hydrogen atom ([H]); 4.422
N-H: CC(C)CC#CCC[NH] + hydrogen atom ([H]); 4.357
C-H: C[C](C)CC#CCCN + hydrogen atom ([H]); 4.241
C-H: CC(C)CC#CC[CH]N + hydrogen atom ([H]); 4.016
C-C: methyl radical ([CH3]) + C[CH]CC#CCCN; 3.903
C-H: CC(C)[CH]C#CCCN + hydrogen atom ([H]); 3.885
C-H: CC(C)CC#C[CH]CN + hydrogen atom ([H]); 3.865
C-N: [CH2]CC#CCC(C)C + amino radical ([NH2]); 3.789
C-C: isopropyl radical (C[CH]C) + [CH2]C#CCCN; 3.350
C-C: [CH2]C#CCC(C)C + [CH2]N; 3.113